Reaction enthalpies from bond strengths (computed, gas phase, 298.15 K, bond dissociation enthalpies in kcal/mol, ±0.5 kcal/mol)

C=CC(=O)OC[SiH3] + hydrogen fluoride (F) -> C=CC(=O)F + OC[SiH3]: ΔH 10.8 kcal/mol
  broken: C-O in C=CC(=O)OC[SiH3] 92.4, F-H in hydrogen fluoride (F) 136.3
  formed: C-F in C=CC(=O)F 120.8, O-H in OC[SiH3] 97.1

Clc1ccon1 + bromine (BrBr) -> hydrogen bromide (Br) + Clc1nocc1Br: ΔH -5.3 kcal/mol
  broken: H-C in Clc1ccon1 122.8, Br-Br in bromine (BrBr) 46.0
  formed: H-Br in hydrogen bromide (Br) 87.2, C-Br in Clc1nocc1Br 86.9

O=C(O)c1cnc(C(=O)O)cn1 + hydrogen peroxide (OO) -> O=C(O)c1cnc(O)cn1 + O=C(O)O: ΔH -76.7 kcal/mol
  broken: C-C in O=C(O)c1cnc(C(=O)O)cn1 100.3, O-O in hydrogen peroxide (OO) 50.1
  formed: C-O in O=C(O)c1cnc(O)cn1 115.9, C-O in O=C(O)O 111.2

C=C=CC(=C)C + chloromethane (CCl) -> C=C=CC + C=C(C)Cl: ΔH 1.9 kcal/mol
  broken: C-C in C=C=CC(=C)C 92.3, C-Cl in chloromethane (CCl) 83.6
  formed: C-C in C=C=CC 80.0, C-Cl in C=C(C)Cl 94.0